# Calculated tautomers (isolated molecules, 298.15 K, ±0.7 kcal/mol)

tautomer A: tautomer B, ΔH (A to B) (kcal/mol), ΔG (A to B) (kcal/mol)
- O=C(CBr)Nc1cccc(C2CC2)c1: OC(=CBr)Nc1cccc(C2CC2)c1, 24.3, 24.3
- O=C(CBr)Nc1cccc(C2CC2)c1: OC(CBr)=Nc1cccc(C2CC2)c1, 12.5, 13.1
- CCC1C(=O)NC(=O)C1c1ccncc1: CCC1C(=O)NC(=O)C1=C1C=CNC=C1, 8.2, 8.3
- CCC1C(=O)NC(=O)C1c1ccncc1: CCC1C(=O)NC(O)=C1c1ccncc1, 17.4, 17.0
- CCC1C(=O)NC(=O)C1c1ccncc1: CCC1C(O)=NC(O)=C1c1ccncc1, 25.6, 25.6
- CCC1C(=O)NC(=O)C1c1ccncc1: CCC1C(O)=NC(=O)C1c1ccncc1, 15.9, 16.0